# Reaction enthalpies from bond strengths, computed (gas phase, 298.15 K, bond dissociation enthalpies in kJ/mol, ±2 kJ/mol)

OC1CN(C(F)(F)F)CCO1 + hydrogen fluoride (F) → FC1CN(C(F)(F)F)CCO1 + water (O)
Broken: C-O in OC1CN(C(F)(F)F)CCO1 417.7, F-H in hydrogen fluoride (F) 570.3
Formed: C-F in FC1CN(C(F)(F)F)CCO1 484.3, O-H in water (O) 496.4
ΔH = 988.0 - 980.7 = 7.3 kJ/mol

C=CCC(Br)C[Si](C)(C)C + hydrogen peroxide (OO) → vinyl alcohol (C=CO) + C[Si](C)(C)CC(Br)CO
Broken: C-C in C=CCC(Br)C[Si](C)(C)C 408.7, O-O in hydrogen peroxide (OO) 209.5
Formed: C-O in vinyl alcohol (C=CO) 458.8, C-O in C[Si](C)(C)CC(Br)CO 389.6
ΔH = 618.2 - 848.4 = -230.2 kJ/mol

C#Cc1coc(NC(C)=O)n1 + hydrogen ([H][H]) → methane (C) + C#Cc1coc(NC=O)n1
Broken: C-C in C#Cc1coc(NC(C)=O)n1 379.1, H-H in hydrogen ([H][H]) 435.4
Formed: C-H in methane (C) 438.0, C-H in C#Cc1coc(NC=O)n1 403.0
ΔH = 814.5 - 841.0 = -26.5 kJ/mol

Cc1ccc(CCCO)cc1 + hydrogen peroxide (OO) → water (O) + Cc1ccc(CCCOO)cc1
Broken: H-O in Cc1ccc(CCCO)cc1 438.5, O-O in hydrogen peroxide (OO) 209.5
Formed: H-O in water (O) 496.4, O-O in Cc1ccc(CCCOO)cc1 186.7
ΔH = 648.0 - 683.1 = -35.1 kJ/mol

O=[N+]([O-])c1cnc(O)nc1 + water (O) → Oc1cnc(O)nc1 + O=[NH+][O-]
Broken: C-N in O=[N+]([O-])c1cnc(O)nc1 305.4, O-H in water (O) 496.4
Formed: C-O in Oc1cnc(O)nc1 464.0, N-H in O=[NH+][O-] 294.5
ΔH = 801.8 - 758.5 = 43.3 kJ/mol